# Calculated electron affinities of radicals (gas phase, 298.15 K, ±1.8 kJ/mol)

radical,anion,electron affinity (kJ/mol)
[CH2]S(=O)C=[N+]=[N-],[CH2-]S(=O)C=[N+]=[N-],204